**Reaction enthalpies from bond strengths, calculated (gas phase, 298.15 K, bond dissociation enthalpies in kJ/mol, ±2 kJ/mol)**

C=CNC(C=C)C=O + OO -> O + C=CC(C=O)NC(=C)O: ΔH -289 kJ/mol
  broken: H-C in C=CNC(C=C)C=O 452, O-O in OO 210
  formed: H-O in O 496, C-O in C=CC(C=O)NC(=C)O 455

C=CCC=CSCC=C + OO -> O + C=CCSC=CCC(=C)O: ΔH -291 kJ/mol
  broken: H-C in C=CCC=CSCC=C 453, O-O in OO 210
  formed: H-O in O 496, C-O in C=CCSC=CCC(=C)O 458